**Electron affinities of radicals (computed, gas phase, 298.15 K, ±0.6 kcal/mol)**

| radical | anion | electron affinity (kcal/mol) |
| --- | --- | --- |
| CC(C)(C)c1cc2ccc([S])cc2o1 | CC(C)(C)c1cc2ccc([S-])cc2o1 | 53.0 |